# Reaction enthalpies from bond strengths (calculated, gas phase, 298.15 K, bond dissociation enthalpies in kJ/mol, ±1.9 kJ/mol)

N#CCC(=S)CBr + C -> CCC#N + S=CCBr
Broken: C-C in N#CCC(=S)CBr 321.1, C-H in C 438.0
Formed: C-C in CCC#N 350.1, C-H in S=CCBr 390.9
ΔH = 759.1 - 741.0 = 18.1 kJ/mol

CCc1ncc[nH]1 + Cl -> ClCc1ncc[nH]1 + C
Broken: C-C in CCc1ncc[nH]1 324.0, Cl-H in Cl 431.1
Formed: C-Cl in ClCc1ncc[nH]1 298.5, C-H in C 438.0
ΔH = 755.1 - 736.5 = 18.6 kJ/mol

Oc1ccc(O)s1 + CCl -> C + Oc1cc(Cl)c(O)s1
Broken: H-C in Oc1ccc(O)s1 486.0, C-Cl in CCl 349.7
Formed: H-C in C 438.0, C-Cl in Oc1cc(Cl)c(O)s1 418.4
ΔH = 835.7 - 856.4 = -20.7 kJ/mol